Reaction enthalpies from bond strengths, computed (gas phase, 298.15 K, bond dissociation enthalpies in kJ/mol, machine-learned potential, ±2 kJ/mol)

C=C(O)COC=CP(C)C + S (hydrogen sulfide) → C=C(O)S + COC=CP(C)C: ΔH 28.8 kJ/mol
  broken: C-C in C=C(O)COC=CP(C)C 416.6, S-H in S (hydrogen sulfide) 380.5
  formed: C-S in C=C(O)S 355.4, C-H in COC=CP(C)C 412.9

C=C(S)COC=CS(C)=O + S (hydrogen sulfide) → C=C(S)S + COC=CS(C)=O: ΔH 26.8 kJ/mol
  broken: C-C in C=C(S)COC=CS(C)=O 396.3, S-H in S (hydrogen sulfide) 380.5
  formed: C-S in C=C(S)S 336.1, C-H in COC=CS(C)=O 413.9